**Geometry of CC(C)(C)CCc1cccc([N+](=O)[O-])c1, C12H17NO2 (calculated, isolated molecules, Å, at the energy minimum)**

Rotational constants (GHz): 1.205, 0.260, 0.230

32
C12H17NO2
C -1.48 2.37 1.73
C -0.96 0.96 2.03
C -2.14 0.01 2.21
C -0.15 1.00 3.32
C -0.04 0.47 0.91
C -0.66 0.38 -0.49
C 0.32 -0.19 -1.48
C 1.19 0.65 -2.19
C 2.13 0.13 -3.07
C 2.23 -1.25 -3.25
C 1.37 -2.06 -2.54
N 1.46 -3.52 -2.72
O 0.67 -4.22 -2.10
O 2.32 -3.94 -3.48
C 0.42 -1.56 -1.66
H -2.11 2.38 0.84
H -0.65 3.06 1.57
H -2.07 2.74 2.57
H -2.80 0.00 1.35
H -2.74 0.31 3.08
H -1.79 -1.01 2.38
H 0.71 1.67 3.22
H -0.76 1.35 4.15
H 0.23 0.00 3.57
H 0.84 1.13 0.86
H 0.34 -0.52 1.18
H -0.98 1.36 -0.82
H -1.54 -0.26 -0.46
H 1.12 1.72 -2.05
H 2.79 0.79 -3.61
H 2.95 -1.68 -3.93
H -0.23 -2.25 -1.14